## Acidities of CC(=O)NCOCC(C)C (calculated, isolated molecules, 298.15 K, ±2 kJ/mol)

ion formed: atom | deprotonation enthalpy (kJ/mol)
CC(=O)[N-]COCC(C)C: N | 1490
[CH2-]C(=O)NCOCC(C)C: C | 1556